# Calculated electron affinities of radicals (gas phase, 298.15 K, machine-learned potential, ±2 kJ/mol)

| radical | anion | electron affinity (kJ/mol) |
| --- | --- | --- |
| [CH2]C(=O)Nc1ccnc(C(F)(F)F)c1 | [CH2-]C(=O)Nc1ccnc(C(F)(F)F)c1 | 235 |
| CC(=O)[N]c1ccnc(C(F)(F)F)c1 | CC(=O)[N-]c1ccnc(C(F)(F)F)c1 | 342 |
| [CH2]C(=O)Nc1ccnc(C(N)=O)c1 | [CH2-]C(=O)Nc1ccnc(C(N)=O)c1 | 229 |
| CC(=O)[N]c1ccnc(C(N)=O)c1 | CC(=O)[N-]c1ccnc(C(N)=O)c1 | 326 |
| CC(=O)Nc1ccnc(C([NH])=O)c1 | CC(=O)Nc1ccnc(C([NH-])=O)c1 | 293 |